# Conformers (computed, isolated molecules, atoms numbered as in the SMILES, hydrogens last, ±0.4 kJ/mol)

## C/C(=C/CCO)[N+](=O)[O-]

{"conformer": "1", "shape": "C2-C3-C4-C5 -105°; C3-C4-C5-O6 56°; C4-C5-O6-H18 32°; C1-C2-N7-O8 -143°; hydrogen bond O6-H···O8 2.06 Å", "delta_e_kj_per_mol": 0.00}
{"conformer": "2", "shape": "C2-C3-C4-C5 -97°; C3-C4-C5-O6 -60°; C4-C5-O6-H18 176°; C1-C2-N7-O8 -152°", "delta_e_kj_per_mol": 3.67}
{"conformer": "3", "shape": "C2-C3-C4-C5 95°; C3-C4-C5-O6 176°; C4-C5-O6-H18 70°; C1-C2-N7-O8 152°", "delta_e_kj_per_mol": 5.35}
{"conformer": "4", "shape": "C2-C3-C4-C5 -100°; C3-C4-C5-O6 -59°; C4-C5-O6-H18 -74°; C1-C2-N7-O8 30°", "delta_e_kj_per_mol": 6.57}
{"conformer": "5", "shape": "C2-C3-C4-C5 -96°; C3-C4-C5-O6 -58°; C4-C5-O6-H18 84°; C1-C2-N7-O8 -149°", "delta_e_kj_per_mol": 6.79}

## CC(=O)N/C=C/C(=O)CBr

{"conformer": "1", "shape": "C1-C2-N4-C5 178°; C2-N4-C5-C6 -178°; C5-C6-C7-O8 -178°; C6-C7-C9-Br10 75°", "delta_e_kj_per_mol": 0.00}
{"conformer": "2", "shape": "C1-C2-N4-C5 178°; C2-N4-C5-C6 179°; C5-C6-C7-O8 -2°; C6-C7-C9-Br10 -59°", "delta_e_kj_per_mol": 0.06}
{"conformer": "3", "shape": "C1-C2-N4-C5 -178°; C2-N4-C5-C6 -2°; C5-C6-C7-O8 -2°; C6-C7-C9-Br10 -66°", "delta_e_kj_per_mol": 3.06}
{"conformer": "4", "shape": "C1-C2-N4-C5 -1°; C2-N4-C5-C6 -177°; C5-C6-C7-O8 180°; C6-C7-C9-Br10 -72°", "delta_e_kj_per_mol": 4.13}
{"conformer": "5", "shape": "C1-C2-N4-C5 178°; C2-N4-C5-C6 180°; C5-C6-C7-O8 -180°; C6-C7-C9-Br10 179°", "delta_e_kj_per_mol": 6.09}

## COc1nccc(/N=C\N(CCl)c2cnc(Cl)nn2)c1CC(N)=O

{"conformer": "1", "shape": "C1-O2-C3-N4 -3°; C6-C7-N8-C9 -115°; N8-C9-N10-C11 -159°; C9-N10-C11-Cl12 -93°; C9-N10-C13-C14 43°", "delta_e_kj_per_mol": 0.00}
{"conformer": "2", "shape": "C1-O2-C3-N4 1°; C6-C7-N8-C9 -94°; N8-C9-N10-C11 14°; C9-N10-C11-Cl12 89°; C9-N10-C13-C14 -154°", "delta_e_kj_per_mol": 6.82}
{"conformer": "3", "shape": "C1-O2-C3-N4 -3°; C6-C7-N8-C9 -82°; N8-C9-N10-C11 -11°; C9-N10-C11-Cl12 106°; C9-N10-C13-C14 -27°", "delta_e_kj_per_mol": 11.12}

## CCO[C@H]1CCC[C@H]2CC[C@]2(C[C@@H]2CCCN2)C1

{"conformer": "1", "shape": "C1-C2-O3-C4 -85°; C2-O3-C4-C5 145°; C10-C11-C12-C13 -83°; C11-C12-C13-C14 -172°", "delta_e_kj_per_mol": 0.00}
{"conformer": "2", "shape": "C1-C2-O3-C4 83°; C2-O3-C4-C5 83°; C10-C11-C12-C13 -85°; C11-C12-C13-C14 174°", "delta_e_kj_per_mol": 4.94}
{"conformer": "3", "shape": "C1-C2-O3-C4 -175°; C2-O3-C4-C5 159°; C10-C11-C12-C13 46°; C11-C12-C13-C14 -78°", "delta_e_kj_per_mol": 9.43}
{"conformer": "4", "shape": "C1-C2-O3-C4 -177°; C2-O3-C4-C5 154°; C10-C11-C12-C13 -63°; C11-C12-C13-C14 -74°", "delta_e_kj_per_mol": 10.06}
{"conformer": "5", "shape": "C1-C2-O3-C4 -85°; C2-O3-C4-C5 148°; C10-C11-C12-C13 42°; C11-C12-C13-C14 -160°", "delta_e_kj_per_mol": 12.13}